Geometry, computed (isolated molecules, Å, at the energy minimum)

NC(=O)BCO, C2H6BNO2:

12
C2H6BNO2
O -1.667 -0.877 0.613
H 0.994 0.909 -1.351
C 0.224 1.274 -0.661
B 0.158 0.301 0.559
C -0.475 -1.106 0.381
H 0.437 0.641 1.665
H -0.716 1.212 -1.224
N 0.007 -2.315 0.058
H 0.110 2.886 0.426
O 0.562 2.630 -0.378
H -0.619 -3.101 0.019
H 0.985 -2.453 -0.108

Rotational constants (GHz): 9.219, 1.712, 1.558

O=C(CC(F)(F)F)OC(F)(F)F, C4H2F6O2:

14
C4H2F6O2
F 2.068 -2.200 -1.927
F -0.697 2.341 1.378
C 0.026 0.085 -0.336
F -2.395 1.080 0.954
F -1.457 1.010 2.891
H 0.634 0.106 1.701
F 0.282 -1.332 -2.742
H -0.747 -0.927 1.368
C 1.292 -1.133 -1.915
C -0.292 0.033 1.133
F 1.990 -0.093 -2.330
O -0.349 0.873 -1.138
C -1.221 1.134 1.579
O 0.866 -0.978 -0.617

Rotational constants (GHz): 2.419, 0.415, 0.405

CN(C)[C@@H]1CCCC[C@@H]1CN, C9H20N2:

31
C9H20N2
C -0.246 -0.452 -0.354
H 0.295 -0.442 2.534
H 0.082 2.334 1.699
H 1.320 1.218 1.153
H 0.387 2.968 -2.233
N 0.011 0.517 2.697
H -1.645 0.736 0.785
H -1.092 2.897 -0.223
H -1.039 -0.688 -1.092
H 1.291 -1.173 -1.689
H -1.885 -1.056 1.687
C 0.518 2.185 -1.485
N -0.153 -1.565 0.605
C 0.934 0.881 -2.150
C -1.472 -1.894 1.136
H 1.876 -0.076 -0.455
C 0.275 1.283 1.477
H -1.568 1.707 -1.421
H 1.465 -2.633 -0.219
H -1.378 -2.732 1.825
H 0.186 0.615 -2.903
H 1.882 1.001 -2.678
H -2.174 -2.181 0.337
C -0.778 1.973 -0.712
H 1.307 2.523 -0.808
C -0.657 0.865 0.338
H 0.333 -3.580 0.733
H 0.577 0.876 3.455
C 1.049 -0.262 -1.145
C 0.413 -2.769 0.013
H -0.114 -3.075 -0.905

Rotational constants (GHz): 1.414, 0.937, 0.689

CC(=O)Nc1c(O)cc(C)c(CS(C)(=O)=O)c1[N+](=O)[O-], C11H14N2O6S:

34
C11H14N2O6S
C 0.139 4.309 2.706
C -1.649 -2.938 -0.408
S 1.735 -1.933 -1.814
N 0.856 1.381 -0.847
H -1.893 1.324 3.169
H 1.010 2.330 1.438
H 0.207 -0.385 -2.698
C -0.392 -0.748 -0.653
O -1.797 2.916 2.737
H 1.192 4.244 2.447
C 0.108 -1.204 -1.993
H -0.535 -1.974 -2.411
H 0.033 4.529 3.765
H -2.243 -2.847 -1.319
C -1.674 -1.160 1.340
O 0.556 1.621 -2.007
H -2.262 -3.440 0.335
O -1.752 0.352 3.125
C -0.625 3.051 2.399
H 2.300 -1.208 -3.984
O 2.588 -0.943 -1.224
C -0.430 0.898 1.184
O 1.596 -3.220 -1.196
H -0.318 5.125 2.149
C -1.223 -1.589 0.102
H 1.542 -2.840 -3.984
C -1.301 0.060 1.895
C 2.242 -2.173 -3.488
C -0.014 0.471 -0.086
N 0.071 2.102 1.724
H -2.329 -1.786 1.929
O 1.820 1.872 -0.273
H 3.227 -2.633 -3.436
H -0.786 -3.565 -0.625

Rotational constants (GHz): 0.576, 0.220, 0.175